# Computed bond lengths and angles (gas phase, atoms numbered as in the SMILES, hydrogens last)

## Nc1ccnc(/C=N\O)c1C(=O)O

bond	length (Å)
N1-C2	1.349
C2:C3	1.408
C3:C4	1.369
C4:N5	1.340
N5:C6	1.339
C6-C7	1.470
C7=N8	1.294
N8-O9	1.359
C6:C10	1.418
C10-C11	1.477
C11=O12	1.215
C11-O13	1.342
C10:C2	1.417

angle	value (degrees)
N1-C2-C3	119.2
N1-C2-C10	123.1
C3-C2-C10	117.7
C2-C3-C4	119.4
C3-C4-N5	123.6
C4-N5-C6	118.8
N5-C6-C7	115.2
N5-C6-C10	122.1
C7-C6-C10	122.6
C6-C7-N8	129.0
C7-N8-O9	119.4
C6-C10-C11	124.6
C6-C10-C2	118.2
C11-C10-C2	117.2

## Nc1ccnc(/N=C/[C@H]2CCNc3sccc32)c1

bond	length (Å)
N1-C2	1.382
C2:C3	1.398
C3:C4	1.384
C4:N5	1.336
N5:C6	1.335
C6-N7	1.416
N7=C8	1.273
C8-C9	1.504
C9-C10	1.529
C10-C11	1.522
C11-N12	1.464
N12-C13	1.391
C13:S14	1.726
S14:C15	1.725
C15:C16	1.360
C16:C17	1.429
C6:C18	1.390
C18:C2	1.393
C17-C9	1.508
C17:C13	1.369

angle	value (degrees)
N1-C2-C3	121.2
N1-C2-C18	121.2
C3-C2-C18	117.5
C2-C3-C4	118.6
C3-C4-N5	124.6
C4-N5-C6	116.3
N5-C6-N7	119.6
N5-C6-C18	123.9
N7-C6-C18	116.4
C6-N7-C8	117.1
N7-C8-C9	122.3
C8-C9-C10	113.9
C8-C9-C17	109.6
C10-C9-C17	109.9